## Geometry and vibrations (computed, gas phase, Å, at the energy minimum)

### NC[C@H]1CC[C@@H](C(F)F)OCNC1, C8H16F2N2O

Frequencies (harmonic, cm-1): 56, 73, 92, 138, 154, 195, 207, 237, 246, 271, 287, 312, 363, 397, 444, 449, 501, 541, 556, 613, 719, 723, 820, 822, 833, 872, 909, 928, 960, 981, 1002, 1026, 1060, 1092, 1103, 1108, 1135, 1153, 1176, 1182, 1199, 1219, 1245, 1281, 1299, 1319, 1334, 1338, 1352, 1362, 1377, 1396, 1402, 1409, 1417, 1424, 1426, 1432, 1486, 1489, 1495, 1516, 1523, 1529, 1659, 2982, 3011, 3027, 3034, 3043, 3048, 3059, 3065, 3082, 3102, 3111, 3113, 3141, 3506, 3547, 3592
Zero-point energy: 6.889 eV
Entropy at 298.15 K (vibrations below 60 cm^-1 counted as 60): 468.0 J/(mol K)
Rotational constants (GHz): 1.552, 0.437, 0.379

29
C8H16F2N2O
H 1.48 -1.66 -1.40
H 0.50 -2.60 0.47
C 2.04 0.13 -0.69
H -2.08 0.75 0.41
O 1.03 0.96 -1.30
N -1.73 -3.13 -0.58
H -0.81 -0.73 -1.00
H -2.87 -1.52 0.26
F 2.26 2.98 0.43
N 1.66 -1.23 -0.51
C 0.58 -1.52 0.42
H -1.79 -2.36 1.35
H 1.58 3.47 -1.37
H 0.77 1.08 1.46
H 2.35 0.56 0.26
C 1.19 3.16 -0.39
H -0.49 2.28 1.42
C -1.16 0.33 0.83
C -0.81 -0.95 0.07
C -0.09 1.41 0.88
C -1.89 -1.99 0.33
F 0.46 4.18 0.13
H -0.53 2.19 -1.06
H 0.88 -1.18 1.41
H 2.88 0.16 -1.38
H -2.36 -3.88 -0.32
C 0.35 1.90 -0.49
H -1.98 -2.86 -1.52
H -1.41 0.05 1.86

### OC[C@H](Cc1ccco1)B(O)O, C7H11BO4

Frequencies (harmonic, cm-1): 35, 42, 63, 89, 141, 151, 239, 269, 302, 330, 340, 355, 487, 570, 611, 627, 637, 684, 721, 745, 765, 797, 824, 875, 890, 899, 915, 954, 986, 1026, 1034, 1085, 1108, 1117, 1129, 1168, 1186, 1191, 1244, 1255, 1278, 1297, 1343, 1366, 1411, 1425, 1444, 1454, 1481, 1526, 1552, 1643, 3018, 3049, 3055, 3063, 3105, 3256, 3267, 3292, 3731, 3850, 3862
Zero-point energy: 5.062 eV
Entropy at 298.15 K (vibrations below 60 cm^-1 counted as 60): 454.6 J/(mol K)
Rotational constants (GHz): 1.875, 0.520, 0.451

23
C7H11BO4
C -0.88 0.11 0.48
O -0.76 -2.09 -0.56
C -1.37 -1.78 -2.68
H 0.85 -0.88 1.26
H 1.77 2.26 -1.13
H -0.78 -3.75 -1.79
O 1.23 1.98 -0.39
O 0.97 2.35 2.31
H 1.41 0.01 -0.99
B 0.63 1.03 2.31
C -1.42 -0.52 -2.00
H 1.14 2.64 1.41
O 0.30 0.43 3.50
H -1.60 -1.99 -3.71
H -1.70 0.43 -2.41
H -1.54 -0.24 1.28
C 0.57 0.14 1.00
H -1.21 1.11 0.20
H 0.32 1.06 4.22
C -0.96 -2.69 -1.76
C -1.05 -0.76 -0.72
C 1.53 0.61 -0.09
H 2.56 0.53 0.26

### COc1ccc(/C=C\[C@H](C=O)OC(F)(F)F)cc1, C12H11F3O3

Frequencies (harmonic, cm-1): 21, 31, 46, 62, 84, 88, 103, 139, 144, 196, 237, 254, 285, 299, 327, 348, 405, 417, 428, 451, 500, 520, 528, 552, 620, 635, 644, 685, 695, 720, 764, 781, 836, 840, 859, 894, 963, 973, 994, 998, 1030, 1068, 1079, 1087, 1104, 1136, 1182, 1194, 1205, 1213, 1214, 1246, 1274, 1279, 1295, 1317, 1345, 1354, 1360, 1401, 1436, 1459, 1480, 1507, 1517, 1556, 1620, 1661, 1693, 1787, 2956, 3025, 3095, 3103, 3150, 3161, 3178, 3181, 3195, 3209, 3222
Zero-point energy: 5.824 eV
Entropy at 298.15 K (vibrations below 60 cm^-1 counted as 60): 553.0 J/(mol K)
Rotational constants (GHz): 0.711, 0.192, 0.186

29
C12H11F3O3
C -1.17 0.08 -2.35
H 0.41 1.35 -0.16
H -2.36 -0.94 3.22
H 1.06 0.46 5.63
H 0.96 1.72 4.38
F 2.71 -1.05 -3.37
C -1.39 0.21 0.16
H 1.16 1.26 2.15
H 1.84 0.20 4.06
F 1.72 -2.69 -4.36
C -1.87 0.21 -1.22
O 0.49 -1.17 -3.44
H 0.72 -0.46 -1.48
C -1.76 -0.46 2.47
C 0.98 0.64 4.57
C -0.19 0.81 0.56
C -0.55 0.13 2.84
C 1.00 1.12 -2.91
O 1.43 1.96 -2.16
H -2.95 0.29 -1.33
C 0.23 0.77 1.89
H -1.68 0.09 -3.30
C 1.64 -1.85 -3.34
O -0.23 0.03 4.15
H -3.12 -0.86 0.87
C 0.31 -0.15 -2.44
H 1.07 1.23 -4.01
F 1.73 -2.56 -2.21
C -2.17 -0.40 1.15

### CC(C)(C)[C@H](CCl)c1ccccc1, C12H17Cl

Frequencies (harmonic, cm-1): 34, 55, 62, 106, 160, 213, 241, 247, 266, 286, 287, 312, 336, 394, 397, 416, 445, 503, 545, 611, 628, 713, 735, 768, 788, 812, 859, 918, 936, 950, 953, 961, 971, 988, 1005, 1020, 1035, 1051, 1053, 1089, 1110, 1173, 1187, 1206, 1209, 1227, 1260, 1269, 1304, 1320, 1350, 1354, 1395, 1403, 1404, 1432, 1487, 1488, 1490, 1494, 1498, 1513, 1518, 1526, 1534, 1632, 1653, 3026, 3028, 3030, 3034, 3097, 3098, 3103, 3104, 3112, 3118, 3120, 3168, 3170, 3178, 3188, 3196, 3208
Zero-point energy: 7.102 eV
Entropy at 298.15 K (vibrations below 60 cm^-1 counted as 60): 478.7 J/(mol K)
Rotational constants (GHz): 0.819, 0.586, 0.428

30
C12H17Cl
C -2.59 -1.01 0.86
H 1.50 1.16 1.26
H -1.85 -0.53 -1.73
H -2.49 -1.26 1.92
H -2.78 0.82 -1.08
H 0.81 -1.35 -2.13
H -0.51 -1.84 2.27
C 1.00 -0.17 -0.35
H 0.65 -0.51 2.36
H 3.29 2.31 0.05
C 0.29 -1.34 1.75
H -2.39 1.64 1.24
H 3.86 1.65 -2.26
C 3.06 1.15 -1.73
H -1.19 0.90 2.29
Cl 1.64 -2.51 1.67
H 2.61 -0.20 -3.35
H -1.07 1.03 -1.46
C -1.42 1.15 1.25
C 2.36 0.11 -2.34
C -1.47 -0.10 0.37
C -1.81 0.33 -1.06
H -2.62 -1.94 0.29
C 2.74 1.52 -0.43
C -0.13 -0.89 0.35
H -3.56 -0.51 0.74
C 1.72 0.86 0.25
H -0.33 -1.80 -0.22
C 1.34 -0.54 -1.65
H -0.67 1.86 0.90